Bond strengths (calculated, gas phase, 298.15 K, machine-learned potential, ±0.5 kcal/mol)

dimethylphosphinobenzene, CP(C)c1ccccc1:

bond: radicals formed | bond dissociation enthalpy (kcal/mol)
- C-P: methyl radical, [CH3] + C[P]c1ccccc1 | 70.0
- C-P: C[P]C + phenyl radical, [c]1ccccc1 | 84.9
- C-H: [CH2]P(C)c1ccccc1 + hydrogen atom, [H] | 97.0
- C-H: CP(C)c1[c]cccc1 + hydrogen atom, [H] | 111.3
- C-H: CP(C)c1c[c]ccc1 + hydrogen atom, [H] | 112.2
- C-H: CP(C)c1cc[c]cc1 + hydrogen atom, [H] | 112.7

methylsulfonyloxybenzene, CS(=O)(=O)Oc1ccccc1:

- O-S: C[S](=O)=O + phenoxy radical, [O]c1ccccc1 | 58.9
- C-S: methyl radical, [CH3] + O=[S](=O)Oc1ccccc1 | 78.6
- C-O: CS([O])(=O)=O + phenyl radical, [c]1ccccc1 | 100.3
- C-H: [CH2]S(=O)(=O)Oc1ccccc1 + hydrogen atom, [H] | 104.7
- C-H: CS(=O)(=O)Oc1c[c]ccc1 + hydrogen atom, [H] | 113.1
- C-H: CS(=O)(=O)Oc1cc[c]cc1 + hydrogen atom, [H] | 113.5
- C-H: CS(=O)(=O)Oc1[c]cccc1 + hydrogen atom, [H] | 114.7

methylsulfonylbenzene, CS(=O)(=O)c1ccccc1:

- C-S: methyl radical, [CH3] + O=[S](=O)c1ccccc1 | 71.8
- C-S: C[S](=O)=O + phenyl radical, [c]1ccccc1 | 82.9
- C-H: [CH2]S(=O)(=O)c1ccccc1 + hydrogen atom, [H] | 104.3
- C-H: CS(=O)(=O)c1cc[c]cc1 + hydrogen atom, [H] | 113.0
- C-H: CS(=O)(=O)c1c[c]ccc1 + hydrogen atom, [H] | 113.2
- C-H: CS(=O)(=O)c1[c]cccc1 + hydrogen atom, [H] | 114.4

methylsulfinylbenzene, CS(=O)c1ccccc1:

- C-S: methyl radical, [CH3] + O=[S]c1ccccc1 | 51.2
- C-S: C[S]=O + phenyl radical, [c]1ccccc1 | 65.7
- C-H: [CH2]S(=O)c1ccccc1 + hydrogen atom, [H] | 102.3
- C-H: CS(=O)c1[c]cccc1 + hydrogen atom, [H] | 112.7
- C-H: CS(=O)c1c[c]ccc1 + hydrogen atom, [H] | 112.7
- C-H: CS(=O)c1cc[c]cc1 + hydrogen atom, [H] | 113.1